Relaxed molecules: calculated positions (Å); atoms in the order of the SMILES, hydrogens last

C[Si](C)(C)CC(=O)[C@@H](O)c1ccc(F)cc1:

Bonds of each atom but hydrogen, with their lengths:
C1: Si2 1.866, H17 1.092, H18 1.092, H19 1.092
Si2: C1 1.866, C3 1.864, C4 1.860, C5 1.902
C3: Si2 1.864, H20 1.092, H21 1.090, H22 1.090
C4: Si2 1.860, H23 1.090, H24 1.091, H25 1.091
C5: Si2 1.902, C6 1.483, H26 1.091, H27 1.092
C6: C5 1.483, O7 1.217, C8 1.534
O7: C6 1.217
C8: C6 1.534, O9 1.400, C10 1.511, H28 1.097
O9: C8 1.400, H29 0.969
C10: C8 1.511, C11 1.390, C16 1.395
C11: C10 1.390, C12 1.392, H30 1.083
C12: C11 1.392, C13 1.381, H31 1.079
C13: C12 1.381, F14 1.343, C15 1.385
F14: C13 1.343
C15: C13 1.385, C16 1.388, H32 1.079
C16: C10 1.395, C15 1.388, H33 1.080

C8 [C@@H]: H28, O9, C10 clockwise seen from C6

atom x y z
C1 -2.096 1.101 1.681
Si2 -1.932 -0.725 1.332
C3 -3.411 -1.332 0.373
C4 -1.725 -1.672 2.919
C5 -0.406 -1.027 0.238
C6 0.833 -0.513 0.871
O7 1.443 -1.120 1.732
C8 1.342 0.876 0.465
O9 2.405 1.237 1.302
C10 1.746 0.876 -0.991
C11 0.946 1.481 -1.954
C12 1.301 1.454 -3.300
C13 2.473 0.815 -3.653
F14 2.832 0.787 -4.947
C15 3.300 0.211 -2.720
C16 2.928 0.247 -1.383
H17 -1.266 1.476 2.283
H18 -2.139 1.686 0.760
H19 -3.015 1.296 2.237
H20 -4.326 -1.203 0.954
H21 -3.531 -0.784 -0.562
H22 -3.317 -2.391 0.133
H23 -1.697 -2.746 2.735
H24 -2.552 -1.469 3.601
H25 -0.795 -1.399 3.419
H26 -0.573 -0.564 -0.736
H27 -0.320 -2.108 0.113
H28 0.507 1.576 0.590
H29 2.530 0.478 1.892
H30 0.041 1.995 -1.654
H31 0.697 1.929 -4.058
H32 4.212 -0.267 -3.044
H33 3.563 -0.202 -0.633

C#C[C@@H]1C=CCC[C@H]1O:

Bonds of each atom but hydrogen, with their lengths:
C1: C2 1.207, H10 1.061
C2: C1 1.207, C3 1.464
C3: C2 1.464, C4 1.511, C8 1.533, H11 1.096
C4: C3 1.511, C5 1.333, H12 1.081
C5: C4 1.333, C6 1.501, H13 1.084
C6: C5 1.501, C7 1.524, H14 1.093, H15 1.091
C7: C6 1.524, C8 1.512, H16 1.093, H17 1.090
C8: C3 1.533, C7 1.512, O9 1.415, H18 1.097
O9: C8 1.415, H19 0.961

atom x y z
C1 -2.348 -0.443 2.385
C2 -1.689 -0.464 1.374
C3 -0.881 -0.421 0.154
C4 0.163 -1.513 0.127
C5 1.387 -1.323 -0.366
C6 1.861 -0.021 -0.944
C7 0.709 0.948 -1.183
C8 -0.226 0.957 0.005
O9 -1.195 1.967 -0.201
H10 -2.931 -0.448 3.271
H11 -1.560 -0.544 -0.697
H12 -0.122 -2.475 0.530
H13 2.092 -2.146 -0.345
H14 2.593 0.423 -0.264
H15 2.394 -0.208 -1.877
H16 0.139 0.651 -2.067
H17 1.077 1.959 -1.356
H18 0.347 1.161 0.918
H19 -1.809 1.940 0.538